**Proton affinities of CCOCP(C)c1cc(C=O)[nH]c1S (computed, isolated molecules, 298.15 K, machine-learned potential, ±0.6 kcal/mol)**

ion formed,atom,proton affinity (kcal/mol)
CCOC[PH+](C)c1cc(C=O)[nH]c1S,P,228.0
CCOCP(C)c1cc(C=[OH+])[nH]c1S,O,219.4
CC[OH+]CP(C)c1cc(C=O)[nH]c1S,O,206.3